Calculated positions (Å), relaxed molecules. Atoms in the order of the SMILES, hydrogens last

{"atoms": ["C", "C", "C", "N", "O", "C", "C", "C", "C", "C", "H", "H", "H", "H", "H", "H", "H", "H", "H", "H", "H", "H", "H", "H", "H"],
 "positions": [[0.951, -2.326, 3.721], [0.046, -1.642, 3.027], [0.316, -0.979, 1.71], [1.714, -0.783, 1.487], [-0.453, 0.239, 1.745], [-0.671, 0.86, 0.559], [-0.328, 0.472, -0.673], [-0.69, 1.274, -1.891], [0.558, 1.631, -2.695], [-1.685, 0.513, -2.766], [1.962, -2.443, 3.358], [0.689, -2.79, 4.661], [-0.97, -1.539, 3.386], [-0.084, -1.591, 0.898], [2.101, -0.215, 2.229], [1.881, -0.311, 0.611], [-1.208, 1.787, 0.715], [0.208, -0.453, -0.852], [-1.165, 2.2, -1.555], [0.298, 2.211, -3.581], [1.064, 0.723, -3.028], [1.261, 2.211, -2.097], [-1.249, -0.429, -3.105], [-1.948, 1.094, -3.65], [-2.596, 0.284, -2.216]]}

Bonds of each atom but hydrogen, with their lengths:
C1: C2 1.330, H11 1.081, H12 1.081
C2: C1 1.330, C3 1.499, H13 1.082
C3: C2 1.499, N4 1.429, O5 1.441, H14 1.093
N4: C3 1.429, H15 1.011, H16 1.009
O5: C3 1.441, C6 1.356
C6: O5 1.356, C7 1.336, H17 1.083
C7: C6 1.336, C8 1.503, H18 1.084
C8: C7 1.503, C9 1.527, C10 1.528, H19 1.094
C9: C8 1.527, H20 1.090, H21 1.092, H22 1.090
C10: C8 1.528, H23 1.092, H24 1.090, H25 1.089

Double bonds: C1=C2, C6=C7

SMILES: C=C[C@H](N)O/C=C/C(C)C


{"atoms": ["C", "C", "C", "Br", "S", "C", "C", "B", "O", "O", "H", "H", "H", "H", "H", "H", "H", "H"],
 "positions": [[0.304, 2.091, 3.32], [-0.035, 1.922, 2.044], [0.669, 0.963, 1.15], [1.549, 1.959, -0.299], [-0.502, -0.242, 0.515], [0.597, -1.31, -0.349], [0.329, -1.858, -1.543], [-0.88, -1.567, -2.497], [-1.765, -0.544, -2.354], [-1.012, -2.399, -3.567], [-0.227, 2.789, 3.95], [1.122, 1.538, 3.762], [-0.847, 2.482, 1.599], [1.478, 0.451, 1.664], [1.499, -1.557, 0.201], [1.059, -2.578, -1.896], [-1.583, 0.002, -1.583], [-1.756, -2.145, -4.117]]}

Bonds of each atom but hydrogen, with their lengths:
C1: C2 1.331, H11 1.080, H12 1.082
C2: C1 1.331, C3 1.488, H13 1.082
C3: C2 1.488, Br4 1.966, S5 1.796, H14 1.087
Br4: C3 1.966
S5: C3 1.796, C6 1.759
C6: S5 1.759, C7 1.341, H15 1.085
C7: C6 1.341, B8 1.567, H16 1.084
B8: C7 1.567, O9 1.360, O10 1.362
O9: B8 1.360, H17 0.962
O10: B8 1.362, H18 0.959

Double bonds: C1=C2, C6=C7

SMILES: C=C[C@H](Br)S/C=C\B(O)O


{"atoms": ["C", "C", "C", "Cl", "O", "C", "C", "C", "S", "C", "O", "O", "H", "H", "H", "H", "H", "H", "H", "H", "H", "H", "H"],
 "positions": [[2.437, 0.008, -3.657], [2.09, -0.612, -2.533], [2.309, -0.006, -1.196], [3.566, -0.991, -0.309], [1.119, -0.003, -0.497], [1.172, 0.707, 0.725], [-0.184, 0.767, 1.332], [-1.28, 0.258, 0.778], [-2.827, 0.468, 1.575], [-3.275, -1.178, 2.029], [-3.767, 0.919, 0.592], [-2.62, 1.218, 2.78], [2.899, 0.985, -3.64], [2.269, -0.446, -4.622], [1.63, -1.591, -2.534], [2.747, 0.991, -1.258], [1.543, 1.724, 0.554], [1.865, 0.215, 1.414], [-0.267, 1.271, 2.288], [-1.297, -0.243, -0.179], [-2.547, -1.562, 2.737], [-3.325, -1.792, 1.135], [-4.257, -1.103, 2.49]]}

Bonds of each atom but hydrogen, with their lengths:
C1: C2 1.330, H13 1.081, H14 1.080
C2: C1 1.330, C3 1.484, H15 1.082
C3: C2 1.484, Cl4 1.827, O5 1.380, H16 1.091
Cl4: C3 1.827
O5: C3 1.380, C6 1.414
C6: O5 1.414, C7 1.487, H17 1.096, H18 1.094
C7: C6 1.487, C8 1.329, H19 1.084
C8: C7 1.329, S9 1.753, H20 1.080
S9: C8 1.753, C10 1.765, O11 1.433, O12 1.434
C10: S9 1.765, H21 1.086, H22 1.086, H23 1.087
O11: S9 1.433
O12: S9 1.434

Double bonds: C1=C2, C7=C8, S9=O11, S9=O12

SMILES: C=C[C@H](Cl)OC/C=C/S(C)(=O)=O


{"atoms": ["C", "C", "O", "O", "C", "C", "C", "O", "C", "C", "C", "C", "H", "H", "H", "H", "H", "H", "H", "H", "H", "H", "H", "H", "H", "H", "H", "H"],
 "positions": [[1.746, 2.668, -2.943], [1.461, 1.965, -1.651], [1.351, 2.516, -0.581], [1.341, 0.646, -1.835], [1.104, -0.168, -0.668], [-0.369, -0.483, -0.473], [-1.206, 0.771, -0.234], [-0.845, 1.496, 0.924], [-0.471, -1.546, 0.62], [-1.81, -1.864, 1.322], [-0.998, -2.195, 2.592], [0.145, -1.329, 2.025], [2.591, 2.201, -3.442], [1.946, 3.714, -2.748], [0.881, 2.574, -3.599], [1.663, -1.084, -0.853], [1.518, 0.334, 0.205], [-0.74, -0.919, -1.408], [-2.25, 0.484, -0.113], [-1.156, 1.411, -1.122], [-0.05, 1.995, 0.701], [-0.068, -2.481, 0.219], [-2.445, -2.635, 0.89], [-2.397, -0.959, 1.478], [-1.424, -1.911, 3.551], [-0.723, -3.249, 2.619], [1.17, -1.66, 2.188], [0.037, -0.293, 2.334]]}

Bonds of each atom but hydrogen, with their lengths:
C1: C2 1.498, H13 1.087, H14 1.083, H15 1.090
C2: C1 1.498, O3 1.209, O4 1.337
O3: C2 1.209
O4: C2 1.337, C5 1.442
C5: O4 1.442, C6 1.519, H16 1.089, H17 1.089
C6: C5 1.519, C7 1.527, C9 1.528, H18 1.096
C7: C6 1.527, O8 1.413, H19 1.089, H20 1.096
O8: C7 1.413, H21 0.965
C9: C6 1.528, C10 1.545, C12 1.549, H22 1.094
C10: C9 1.545, C11 1.543, H23 1.088, H24 1.090
C11: C10 1.543, C12 1.542, H25 1.087, H26 1.090
C12: C9 1.549, C11 1.542, H27 1.089, H28 1.086

Double bond: C2=O3

SMILES: CC(=O)OC[C@H](CO)C1CCC1


{"atoms": ["N", "C", "C", "C", "C", "C", "C", "Cl", "C", "C", "H", "H", "H", "H", "H", "H", "H", "H", "H", "H", "H", "H"],
 "positions": [[1.484, 1.317, -2.019], [1.351, 2.026, -0.756], [0.539, 1.301, 0.34], [1.191, 0.005, 0.709], [0.616, -1.192, 0.582], [-0.793, -1.386, 0.107], [-1.643, -2.097, 1.159], [-1.067, -3.761, 1.469], [-1.461, -0.087, -0.238], [-0.877, 1.105, -0.105], [0.567, 1.122, -2.402], [1.919, 0.416, -1.862], [0.886, 2.993, -0.955], [2.352, 2.229, -0.372], [0.546, 1.963, 1.214], [2.21, 0.064, 1.076], [1.163, -2.084, 0.855], [-0.787, -2.033, -0.777], [-1.609, -1.566, 2.106], [-2.674, -2.187, 0.828], [-2.483, -0.144, -0.592], [-1.433, 1.998, -0.366]]}

Bonds of each atom but hydrogen, with their lengths:
N1: C2 1.454, H11 1.013, H12 1.013
C2: N1 1.454, C3 1.545, H13 1.091, H14 1.091
C3: C2 1.545, C4 1.497, C10 1.497, H15 1.096
C4: C3 1.497, C5 1.334, H16 1.085
C5: C4 1.334, C6 1.500, H17 1.081
C6: C5 1.500, C7 1.528, C9 1.501, H18 1.095
C7: C6 1.528, Cl8 1.788, H19 1.086, H20 1.087
Cl8: C7 1.788
C9: C6 1.501, C10 1.334, H21 1.083
C10: C3 1.497, C9 1.334, H22 1.084

Double bonds: C4=C5, C9=C10

SMILES: NC[C@@H]1C=C[C@@H](CCl)C=C1


{"atoms": ["C", "C", "O", "O", "N", "C", "O", "C", "C", "C", "C", "C", "C", "H", "H", "H", "H", "H", "H", "H", "H", "H"],
 "positions": [[2.074, -1.367, 1.705], [1.393, -1.051, 3.002], [1.784, -1.366, 4.087], [0.219, -0.343, 2.95], [-0.176, -0.012, 1.632], [-1.267, 0.638, 1.703], [-1.894, 1.092, 0.61], [-1.284, 0.815, -0.619], [-0.395, 1.733, -1.147], [0.166, 1.48, -2.394], [-0.167, 0.322, -3.089], [-1.066, -0.585, -2.54], [-1.633, -0.343, -1.294], [2.314, -0.45, 1.171], [2.974, -1.925, 1.935], [1.416, -1.944, 1.06], [-1.778, 0.88, 2.625], [-0.15, 2.624, -0.588], [0.862, 2.188, -2.821], [0.27, 0.13, -4.059], [-1.33, -1.483, -3.08], [-2.332, -1.033, -0.846]]}

Bonds of each atom but hydrogen, with their lengths:
C1: C2 1.499, H14 1.088, H15 1.084, H16 1.087
C2: C1 1.499, O3 1.196, O4 1.372
O3: C2 1.196
O4: C2 1.372, N5 1.415
N5: O4 1.415, C6 1.272
C6: N5 1.272, O7 1.339, H17 1.082
O7: C6 1.339, C8 1.400
C8: O7 1.400, C9 1.383, C13 1.385
C9: C8 1.383, C10 1.391, H18 1.080
C10: C9 1.391, C11 1.391, H19 1.081
C11: C10 1.391, C12 1.390, H20 1.081
C12: C11 1.390, C13 1.390, H21 1.081
C13: C8 1.385, C12 1.390, H22 1.080

Double bonds: C2=O3, N5=C6
Aromatic bonds: C8:C9, C8:C13, C9:C10, C10:C11, C11:C12, C12:C13

SMILES: CC(=O)O/N=C/Oc1ccccc1